# Calculated reaction enthalpies from bond strengths (isolated molecules, 298.15 K, bond dissociation enthalpies in kJ/mol, from a machine-learned potential, ±2 kJ/mol)

NC(=O)c1csc(N)n1 + C → CN + NC(=O)c1cscn1: ΔH 61.1 kJ/mol
  broken: N-C in NC(=O)c1csc(N)n1 445.4, C-H in C 438.0
  formed: N-C in CN 352.4, C-H in NC(=O)c1cscn1 469.9